Conformers of CC(=O)N/C=C/[C@H]1C[C@@H]1CO, computed (gas phase, atoms numbered as in the SMILES, hydrogens last, ±0.1 kcal/mol)

conformer: shape | energy above the lowest (kcal/mol)
1: C1-C2-N4-C5 179°; C2-N4-C5-C6 179°; C5-C6-C7-C8 25°; C8-C9-C10-O11 -152°; C9-C10-O11-H24 53° | 0.00
2: C1-C2-N4-C5 178°; C2-N4-C5-C6 -180°; C5-C6-C7-C8 26°; C8-C9-C10-O11 82°; C9-C10-O11-H24 -50° | 0.06
3: C1-C2-N4-C5 -177°; C2-N4-C5-C6 -178°; C5-C6-C7-C8 -100°; C8-C9-C10-O11 -151°; C9-C10-O11-H24 -172° | 1.19
4: C1-C2-N4-C5 0°; C2-N4-C5-C6 -179°; C5-C6-C7-C8 -101°; C8-C9-C10-O11 -152°; C9-C10-O11-H24 56° | 1.26
5: C1-C2-N4-C5 178°; C2-N4-C5-C6 -179°; C5-C6-C7-C8 -37°; C8-C9-C10-O11 81°; C9-C10-O11-H24 173° | 2.37